Computed effects of one substituent (isolated molecules, 298.15 K, ±0.5 kcal/mol)

**Addition of hydrogen cyanide to the carbonyl group with C#N**

| substituent | molecule | product | reaction enthalpy (kcal/mol) |
| --- | --- | --- | --- |
| methylthio | CSCC(=O)CCN | CSCC(O)(C#N)CCN | -13.7 |
| chloro | NCCC(=O)CCl | N#CC(O)(CCl)CCN | -14.7 |
| cyano | N#CCC(=O)CCN | N#CCC(O)(C#N)CCN | -14.8 |
| acetamido | CC(=O)NCC(=O)CCN | CC(=O)NCC(O)(C#N)CCN | -14.7 |
| tert-butyl | CC(C)(C)CC(=O)CCN | CC(C)(C)CC(O)(C#N)CCN | -9.0 |

**Bond dissociation enthalpy**

| substituent | molecule | product | bond dissociation enthalpy (kcal/mol) |
| --- | --- | --- | --- |
| H | NC(=O)N[SiH3] | N[C]=O + [NH][SiH3] | 103.3 |
| allyl | C=CCNC(=O)N[SiH3] | C=CCN[C]=O + [NH][SiH3] | 103.4 |
| methoxymethyl | COCNC(=O)N[SiH3] | COCN[C]=O + [NH][SiH3] | 103.9 |
| cyclopropyl | O=C(N[SiH3])NC1CC1 | O=[C]NC1CC1 + [NH][SiH3] | 104.7 |
| hydroxymethyl | O=C(N[SiH3])NCO | O=[C]NCO + [NH][SiH3] | 105.6 |